Calculated deprotonation enthalpies (isolated molecules, 298.15 K, from a machine-learned potential, ±0.5 kcal/mol)

CC#Cc1ccc(Cl)[nH]1

ion formed: atom, deprotonation enthalpy (kcal/mol)
CC#Cc1ccc(Cl)[n-]1: N, 342.6

CC(C)(C)c1ccncc1C(=O)O

CC(C)(C)c1ccncc1C(=O)[O-]: O, 332.5